Conformers of CO[C@H]1CN(C#COC(=O)c2nnn[nH]2)N[C@]1(N)/C(Br)=C(\O)F (calculated, isolated molecules, atoms numbered as in the SMILES, hydrogens last, ±0.004 eV)

conformer,shape,ΔE (eV)
1,C1-O2-C3-C4 163°; C7-O8-C9-O10 2°; O8-C9-C11-N12 180°; N16-C17-N18-H32 -20°; N16-C17-C19-Br20 -55°; hydrogen bond N18-H···O2 2.09 Å; hydrogen bond O22-H···N18 1.68 Å,0.000
2,C1-O2-C3-C4 163°; C7-O8-C9-O10 0°; O8-C9-C11-N12 0°; N16-C17-N18-H32 3°; N16-C17-C19-Br20 -62°; hydrogen bond N18-H···O2 2.16 Å; hydrogen bond O22-H···N18 1.69 Å,0.033
3,C1-O2-C3-C4 77°; C7-O8-C9-O10 1°; O8-C9-C11-N12 178°; N16-C17-N18-H32 12°; N16-C17-C19-Br20 -63°; hydrogen bond N18-H···O2 2.07 Å; hydrogen bond O22-H···N18 1.68 Å,0.077
4,C1-O2-C3-C4 77°; C7-O8-C9-O10 1°; O8-C9-C11-N12 0°; N16-C17-N18-H32 11°; N16-C17-C19-Br20 -64°; hydrogen bond N18-H···O2 2.11 Å; hydrogen bond O22-H···N18 1.69 Å,0.087
5,C1-O2-C3-C4 164°; C7-O8-C9-O10 1°; O8-C9-C11-N12 -180°; N16-C17-N18-H32 122°; N16-C17-C19-Br20 -62°; hydrogen bond N18-H···O2 2.14 Å; hydrogen bond O22-H···N18 1.69 Å,0.097